Computed effects of one substituent (isolated molecules, 298.15 K, machine-learned potential, ±1.9 kJ/mol)

Bond dissociation enthalpy

substituent	molecule	product	bond dissociation enthalpy (kJ/mol)
silyl	O=CCCC(=O)[SiH3]	[CH2]CC=O + O=[C][SiH3]	318
formyl	O=CCCC(=O)C=O	[CH2]CC=O + O=[C]C=O	354
methyl	CC(=O)CCC=O	C[C]=O + [CH2]CC=O	356
methoxymethyl	COCC(=O)CCC=O	COC[C]=O + [CH2]CC=O	357
4-cyanophenyl	N#Cc1ccc(C(=O)CCC=O)cc1	N#Cc1ccc([C]=O)cc1 + [CH2]CC=O	360
cyanomethyl	N#CCC(=O)CCC=O	N#CC[C]=O + [CH2]CC=O	370
amino	NC(=O)CCC=O	N[C]=O + [CH2]CC=O	370
acetoxy	CC(=O)OC(=O)CCC=O	CC(=O)O[C]=O + [CH2]CC=O	382

Deprotonation enthalpy

substituent	molecule	product	deprotonation enthalpy (kJ/mol)
methylsulfonyl	CS(=O)(=O)CNS(C)(=O)=O	[CH2-]S(=O)(=O)NCS(C)(=O)=O	1483
nitro	CS(=O)(=O)NC[N+](=O)[O-]	[CH2-]S(=O)(=O)NC[N+](=O)[O-]	1492
acetamido	CC(=O)NCNS(C)(=O)=O	[CH2-]S(=O)(=O)NCNC(C)=O	1506
mercapto	CS(=O)(=O)NCS	[CH2-]S(=O)(=O)NCS	1509
fluoro	CS(=O)(=O)NCF	[CH2-]S(=O)(=O)NCF	1526
methoxycarbonyl	COC(=O)CNS(C)(=O)=O	[CH2-]S(=O)(=O)NCC(=O)OC	1526
methoxy	COCNS(C)(=O)=O	[CH2-]S(=O)(=O)NCOC	1531
aminomethyl	CS(=O)(=O)NCCN	[CH2-]S(=O)(=O)NCCN	1536